## Dissociation curves (calculated, isolated molecules, molecules kept rigid in the shapes that they have in contact, zero with the same shapes far apart, ±0.4 kJ/mol)

### C[C@@H](CN)N=O and c1ccccc1, C···C

distance (Å),energy (kJ/mol)
3.35,-9
3.55,-17
3.75,-19
3.95,-18
4.15,-16
4.45,-12
4.75,-9
5.25,-6
5.75,-4
6.75,-2
7.75,-1
9.75,0

### C[SiH2]C(C)C and N#Cc1ccccc1, C···C

distance (Å),energy (kJ/mol)
3.16,-8
3.36,-15
3.56,-17
3.76,-16
3.96,-14
4.26,-11
4.56,-8
5.06,-5
5.56,-3
6.56,-1
7.56,0
9.56,0